**Calculated enthalpies of homolysis (isolated molecules, 298.15 K, ±0.5 kcal/mol)**

**NCC1CCC(=O)C(C2CC2)C1**

bond: radicals formed | enthalpy of homolysis (kcal/mol)
- C-N: [NH2] + [CH2]C1CCC(=O)C(C2CC2)C1 | 86.0
- C-C: [CH2]N + O=C1CC[CH]CC1C1CC1 | 81.7
- C-C: NCC1C[CH]C(=O)CC1 + [CH]1CC1 | 89.7
- N-H: [NH]CC1CCC(=O)C(C2CC2)C1 + [H] | 99.2
- C-H: N[CH]C1CCC(=O)C(C2CC2)C1 + [H] | 92.2
- C-H: NC[C]1CCC(=O)C(C2CC2)C1 + [H] | 97.7
- C-H: NCC1[CH]CC(=O)C(C2CC2)C1 + [H] | 99.0
- C-H: NCC1C[CH]C(=O)C(C2CC2)C1 + [H] | 91.9
- C-H: NCC1CCC(=O)[C](C2CC2)C1 + [H] | 85.4
- C-H: NCC1CCC(=O)C([C]2CC2)C1 + [H] | 106.4
- C-H: NCC1CCC(=O)C(C2[CH]C2)C1 + [H] | 108.7
- C-H: NCC1[CH]C(C2CC2)C(=O)CC1 + [H] | 99.1

**CC(O)(C#N)Oc1ccccc1**

- C-C: [CH3] + N#C[C](O)Oc1ccccc1 | 83.9
- C-O: C[C](C#N)Oc1ccccc1 + [OH] | 88.3
- C-C: C[C](O)Oc1ccccc1 + [C]#N | 110.5
- C-O: C[C](O)C#N + [O]c1ccccc1 | 57.4
- C-O: CC([O])(O)C#N + [c]1ccccc1 | 103.7
- C-H: [CH2]C(O)(C#N)Oc1ccccc1 + [H] | 105.4
- O-H: CC([O])(C#N)Oc1ccccc1 + [H] | 110.1
- C-H: CC(O)(C#N)Oc1[c]cccc1 + [H] | 112.2
- C-H: CC(O)(C#N)Oc1c[c]ccc1 + [H] | 113.0
- C-H: CC(O)(C#N)Oc1cc[c]cc1 + [H] | 113.5

**N#Cc1ccc(F)cc1**

- C-C: [C]#N + Fc1cc[c]cc1 | 134.1
- C-F: N#Cc1cc[c]cc1 + [F] | 126.5
- C-H: N#Cc1[c]cc(F)cc1 + [H] | 114.9
- C-H: N#Cc1c[c]c(F)cc1 + [H] | 116.0